Conformers, calculated (isolated molecules, atoms numbered as in the SMILES, hydrogens last, machine-learned potential, ±0.004 eV)

CC(=O)N[C@@]1(CN)C[C@@H]2CN(C(N)=O)CN[C@]23CCS[C@@H]3C1

conformer: shape | ΔE (eV)
1: C1-C2-N4-C5 -178°; C2-N4-C5-C6 61°; N4-C5-C6-N7 54°; C5-C6-N7-H29 -78°; C10-N11-C12-N13 171°; N4 on C5 axial; C6 on C5 equatorial; C10 on C9 equatorial; N16 on C17 equatorial; C18 on C17 axial; S20 on C21 equatorial | 0.000
2: C1-C2-N4-C5 -170°; C2-N4-C5-C6 -65°; N4-C5-C6-N7 -176°; C5-C6-N7-H29 97°; C10-N11-C12-N13 175°; N4 on C5 axial; C6 on C5 equatorial; C10 on C9 equatorial; N16 on C17 equatorial; C18 on C17 axial; S20 on C21 equatorial | 0.067
3: C1-C2-N4-C5 166°; C2-N4-C5-C6 -61°; N4-C5-C6-N7 -59°; C5-C6-N7-H29 154°; C10-N11-C12-N13 -173°; N4 on C5 axial; C6 on C5 equatorial; C10 on C9 equatorial; N16 on C17 equatorial; C18 on C17 axial; S20 on C21 equatorial | 0.084
4: C1-C2-N4-C5 -170°; C2-N4-C5-C6 62°; N4-C5-C6-N7 59°; C5-C6-N7-H29 92°; C10-N11-C12-N13 23°; N4 on C5 axial; C6 on C5 equatorial; C10 on C9 equatorial; N16 on C17 equatorial; C18 on C17 axial; S20 on C21 equatorial | 0.122
5: C1-C2-N4-C5 177°; C2-N4-C5-C6 -69°; N4-C5-C6-N7 178°; C5-C6-N7-H29 57°; C10-N11-C12-N13 23°; N4 on C5 axial; C6 on C5 equatorial; C10 on C9 equatorial; N16 on C17 equatorial; C18 on C17 axial; S20 on C21 equatorial | 0.132

CC(=O)N[C@@]1(CN)C[C@@H]2CN(C(N)=O)CN[C@]23CCS[C@H]3C1

1: C1-C2-N4-C5 177°; C2-N4-C5-C6 171°; N4-C5-C6-N7 56°; C5-C6-N7-H29 -169°; C10-N11-C12-N13 -170°; hydrogen bond N4-H···N7 2.23 Å | 0.000
2: C1-C2-N4-C5 -172°; C2-N4-C5-C6 -175°; N4-C5-C6-N7 -49°; C5-C6-N7-H29 -80°; C10-N11-C12-N13 8°; hydrogen bond N4-H···N7 2.15 Å | 0.008
3: C1-C2-N4-C5 178°; C2-N4-C5-C6 -54°; N4-C5-C6-N7 -49°; C5-C6-N7-H29 -162°; C10-N11-C12-N13 10° | 0.009
4: C1-C2-N4-C5 -179°; C2-N4-C5-C6 -54°; N4-C5-C6-N7 -49°; C5-C6-N7-H29 -163°; C10-N11-C12-N13 -173° | 0.028
5: C1-C2-N4-C5 -177°; C2-N4-C5-C6 65°; N4-C5-C6-N7 62°; C5-C6-N7-H29 167°; C10-N11-C12-N13 7° | 0.099

O=CNC(=S)NCF

1: O1-C2-N3-C4 -1°; C2-N3-C4-S5 -179°; N3-C4-N6-C7 -177°; C4-N6-C7-F8 88°; hydrogen bond N6-H···O1 1.87 Å | 0.000
2: O1-C2-N3-C4 0°; C2-N3-C4-S5 -179°; N3-C4-N6-C7 -179°; C4-N6-C7-F8 180°; hydrogen bond N6-H···O1 1.90 Å | 0.080
3: O1-C2-N3-C4 175°; C2-N3-C4-S5 -10°; N3-C4-N6-C7 -13°; C4-N6-C7-F8 76° | 0.219
4: O1-C2-N3-C4 179°; C2-N3-C4-S5 -2°; N3-C4-N6-C7 -174°; C4-N6-C7-F8 86° | 0.242
5: O1-C2-N3-C4 174°; C2-N3-C4-S5 -158°; N3-C4-N6-C7 176°; C4-N6-C7-F8 -83° | 0.297

C=C(c1c(OC)cc(F)c(C(=O)CCl)c1C)S(N)(=O)=O

1: C1-C2-C3-C4 -84°; C3-C4-O5-C6 175°; C8-C10-C11-O12 -138°; C10-C11-C13-Cl14 44°; C1-C2-S17-N18 123° | 0.000
2: C1-C2-C3-C4 93°; C3-C4-O5-C6 171°; C8-C10-C11-O12 140°; C10-C11-C13-Cl14 -45°; C1-C2-S17-N18 117° | 0.017
3: C1-C2-C3-C4 84°; C3-C4-O5-C6 -177°; C8-C10-C11-O12 144°; C10-C11-C13-Cl14 -157°; C1-C2-S17-N18 -122° | 0.078
4: C1-C2-C3-C4 88°; C3-C4-O5-C6 173°; C8-C10-C11-O12 141°; C10-C11-C13-Cl14 -45°; C1-C2-S17-N18 -5° | 0.085
5: C1-C2-C3-C4 116°; C3-C4-O5-C6 178°; C8-C10-C11-O12 -139°; C10-C11-C13-Cl14 45°; C1-C2-S17-N18 -77° | 0.119

CN(c1nnc2ncccc2n1)c1cccc2c1CCN2

1: C1-N2-C3-N4 9°; C1-N2-C13-C14 50° | 0.000
2: C1-N2-C3-N4 -175°; C1-N2-C13-C14 56° | 0.008
3: C1-N2-C3-N4 176°; C1-N2-C13-C14 114° | 0.043

Cl/C=C\C1CC1

conformer: shape; ΔE (eV)
1: C2-C3-C4-C5 145°; 0.000
2: C2-C3-C4-C5 -37°; 0.123